Tautomeric equilibria (calculated, isolated molecules, 298.15 K, ±0.4 kcal/mol)

{"tautomer_a": "CC(=O)C1CCC1S", "tautomer_b": "CC(O)=C1CCC1S", "delta_h_a_to_b_kcal_per_mol": 9.5, "delta_g_a_to_b_kcal_per_mol": 9.9}
{"tautomer_a": "CC(=O)C1CCC1S", "tautomer_b": "C=C(O)C1CCC1S", "delta_h_a_to_b_kcal_per_mol": 11.3, "delta_g_a_to_b_kcal_per_mol": 11.8}
{"tautomer_a": "Oc1ccc(Br)[nH]1", "tautomer_b": "O=C1CCC(Br)=N1", "delta_h_a_to_b_kcal_per_mol": -7.7, "delta_g_a_to_b_kcal_per_mol": -7.6}
{"tautomer_a": "Oc1ccc(Br)[nH]1", "tautomer_b": "O=C1CC=C(Br)N1", "delta_h_a_to_b_kcal_per_mol": -8.8, "delta_g_a_to_b_kcal_per_mol": -8.6}
{"tautomer_a": "Oc1ccc(Br)[nH]1", "tautomer_b": "OC1=CCC(Br)=N1", "delta_h_a_to_b_kcal_per_mol": 5.0, "delta_g_a_to_b_kcal_per_mol": 5.6}
{"tautomer_a": "Oc1ccc(Br)[nH]1", "tautomer_b": "OC1=NC(Br)=CC1", "delta_h_a_to_b_kcal_per_mol": 1.5, "delta_g_a_to_b_kcal_per_mol": 2.2}
{"tautomer_a": "N#CCC(N)=O", "tautomer_b": "N#CCC(=N)O", "delta_h_a_to_b_kcal_per_mol": 12.3, "delta_g_a_to_b_kcal_per_mol": 12.8}
{"tautomer_a": "N#CCC(N)=O", "tautomer_b": "N#CC=C(N)O", "delta_h_a_to_b_kcal_per_mol": 14.3, "delta_g_a_to_b_kcal_per_mol": 14.8}
{"tautomer_a": "CC1NC1C(N)=O", "tautomer_b": "CC1NC1=C(N)O", "delta_h_a_to_b_kcal_per_mol": 39.2, "delta_g_a_to_b_kcal_per_mol": 38.8}
{"tautomer_a": "CC1NC1C(N)=O", "tautomer_b": "CC1NC1C(=N)O", "delta_h_a_to_b_kcal_per_mol": 13.0, "delta_g_a_to_b_kcal_per_mol": 13.8}
{"tautomer_a": "CC(CCC=O)C(=O)O", "tautomer_b": "CC(CCC=O)=C(O)O", "delta_h_a_to_b_kcal_per_mol": 19.9, "delta_g_a_to_b_kcal_per_mol": 20.8}
{"tautomer_a": "CC(CCC=O)C(=O)O", "tautomer_b": "CC(CC=CO)C(=O)O", "delta_h_a_to_b_kcal_per_mol": 5.6, "delta_g_a_to_b_kcal_per_mol": 6.9}
{"tautomer_a": "CC(CCC=O)C(=O)O", "tautomer_b": "CC(CC=CO)=C(O)O", "delta_h_a_to_b_kcal_per_mol": 31.8, "delta_g_a_to_b_kcal_per_mol": 31.7}
{"tautomer_a": "CCC(=O)N(C)C", "tautomer_b": "CC=C(O)N(C)C", "delta_h_a_to_b_kcal_per_mol": 23.4, "delta_g_a_to_b_kcal_per_mol": 24.5}
{"tautomer_a": "COC(=O)CC(N)CN", "tautomer_b": "COC(O)=CC(N)CN", "delta_h_a_to_b_kcal_per_mol": 21.8, "delta_g_a_to_b_kcal_per_mol": 22.1}
{"tautomer_a": "CCC(=N)C(=O)OC", "tautomer_b": "CC=C(N)C(=O)OC", "delta_h_a_to_b_kcal_per_mol": -1.2, "delta_g_a_to_b_kcal_per_mol": -1.6}
{"tautomer_a": "CC1CC(CO)C(=O)O1", "tautomer_b": "CC1CC(CO)=C(O)O1", "delta_h_a_to_b_kcal_per_mol": 25.4, "delta_g_a_to_b_kcal_per_mol": 24.2}
{"tautomer_a": "Nc1cccnc1S", "tautomer_b": "Nc1ccc[nH]c1=S", "delta_h_a_to_b_kcal_per_mol": -3.4, "delta_g_a_to_b_kcal_per_mol": -2.8}
{"tautomer_a": "NCCOC(=O)NCN", "tautomer_b": "NCCOC(O)=NCN", "delta_h_a_to_b_kcal_per_mol": 17.0, "delta_g_a_to_b_kcal_per_mol": 18.1}